Tautomers, calculated (gas phase, 298.15 K, machine-learned potential, ±1.9 kJ/mol)

tautomer A                  tautomer B                     ΔH (A to B) (kJ/mol)  ΔG (A to B) (kJ/mol)
CSC1CC(=O)N(C)C1            CSC1C=C(O)N(C)C1               106.7                 109.7
O=[N+]([O-])C1CCC(Cl)C1     [O-][N+](O)=C1CCC(Cl)C1        42.8                  42.5
NC(=O)C1CC(=O)N(Br)C1       NC(O)=C1CC(=O)N(Br)C1          93.8                  91.8
NC(=O)C1CC(=O)N(Br)C1       N=C(O)C1C=C(O)N(Br)C1          135.9                 138.7
NC(=O)C1CC(=O)N(Br)C1       N=C(O)C1CC(=O)N(Br)C1          50.4                  52.6
CC(C)(C)C=NOC(=O)Cc1ccncc1  CC(C)(C)C=NOC(=O)C=C1C=CNC=C1  50.1                  48.4
CC(C)(C)C=NOC(=O)Cc1ccncc1  CC(C)(C)C=NOC(O)=Cc1ccncc1     68.2                  67.6
COC(=O)CCC(C)Br             COC(O)=CCC(C)Br                106.8                 105.6
C=CC(Cl)CC[N+](=O)[O-]      C=CC(Cl)CC=[N+]([O-])O         47.3                  45.9